# Heats of reaction (calculated, isolated molecules, 298.15 K, from a machine-learned potential, ±0.7 kcal/mol)

reaction: type | ΔH (kcal/mol) | Gibbs energy of reaction (kcal/mol) | log10 K
- C#CC1CC(OC)CCC1=O + methane, C → acetylene, C#C + COC1CCC(=O)C(C)C1: exchange of groups with methane | 4.1 | 4.2 | -3.1
- C#CC1CC(OC)CCC1=O + hydroxylamine, NO → C#CC1CC(OC)CCC1=NO + water, O: oxime formation | -11.2 | -9.6 | 7.1
- C#CC1CC(OC)CCC1=O + chlorine, ClCl → C#CC1CC(Cl)(OC)CCC1=O + hydrogen chloride, Cl: chlorination of a saturated carbon | -34.2 | -33.0 | 24.2
- C#CC1CC(OC)CCC1=O + hydrogen, [H][H] → C#CC1CC(OC)CCC1O: hydrogenation of the C=O bond | -18.4 | -9.3 | 6.8
- C#CC1CC(OC)CCC1=O + chlorine, ClCl → C#CC1CC(OC)CC(Cl)C1=O + hydrogen chloride, Cl: chlorination of a saturated carbon | -27.2 | -26.6 | 19.5
- C#CC1CC(OC)CCC1=O + methylamine, CN → C#CC1CC(OC)CCC1=NC + water, O: imine formation with methylamine | -1.0 | 0.0 | 0.0
- C#CC1CC(OC)CCC1=O + hydrogen, [H][H] → C=CC1CC(OC)CCC1=O: hydrogenation of the C#C bond to C=C | -41.4 | -32.4 | 23.7
- C#CC1CC(OC)CCC1=O + water, O → C#CC1CC(OC)CCC1(O)O: hydration of the carbonyl group | -9.4 | 2.7 | -2.0
- CCNC(=O)OCNC(C)=O + water, O → CC(=O)NCOC(=O)O + ethylamine, CCN: hydrolysis of the C(=O)-N bond | 12.5 | 11.0 | -8.0
- CCNC(=O)OCNC(C)=O + methane, C → ethane, CC + CCNC(=O)OCNC=O: exchange of groups with methane | 9.6 | 9.2 | -6.7
- CCNC(=O)OCNC(C)=O + chlorine, ClCl → CCNC(=O)OC(Cl)NC(C)=O + hydrogen chloride, Cl: chlorination of a saturated carbon | -26.3 | -25.3 | 18.5
- CCNC(=O)OCNC(C)=O + chlorine, ClCl → CC(=O)NCOC(=O)NC(C)Cl + hydrogen chloride, Cl: chlorination of a saturated carbon | -32.1 | -30.8 | 22.6
- CCNC(=O)OCNC(C)=O + water, O → acetic acid, CC(=O)O + CCNC(=O)OCN: hydrolysis of the C(=O)-N bond | 5.2 | 3.3 | -2.4
- CCNC(=O)OCNC(C)=O + water, O → CC(=O)NCO + CCNC(=O)O: hydrolysis of the C(=O)-O bond | 2.8 | 1.2 | -0.9
- FC(F)(F)c1ccc2c(Cl)c[nH]c2c1 + methane, C → Cc1ccc2c(Cl)c[nH]c2c1 + fluoroform, FC(F)F: exchange of groups with methane | 5.9 | 3.5 | -2.6
- FC(F)(F)c1ccc2c(Cl)c[nH]c2c1 + nitric acid, O[N+](=O)[O-] → O=[N+]([O-])c1[nH]c2cc(C(F)(F)F)ccc2c1Cl + water, O: nitration of the aromatic ring with nitric acid | -25.6 | -24.0 | 17.6
- FC(F)(F)c1ccc2c(Cl)c[nH]c2c1 + chlorine, ClCl → FC(F)(F)c1ccc2c(Cl)c(Cl)[nH]c2c1 + hydrogen chloride, Cl: chlorination of the aromatic ring | -26.7 | -26.4 | 19.3
- FC(F)(F)c1ccc2c(Cl)c[nH]c2c1 + chlorine, ClCl → FC(F)(F)c1cc2[nH]cc(Cl)c2cc1Cl + hydrogen chloride, Cl: chlorination of the aromatic ring | -25.5 | -24.8 | 18.2
- FC(F)(F)c1ccc2c(Cl)c[nH]c2c1 + nitric acid, O[N+](=O)[O-] → O=[N+]([O-])c1cc2c(Cl)c[nH]c2cc1C(F)(F)F + water, O: nitration of the aromatic ring with nitric acid | -22.4 | -20.6 | 15.1
- O=C(NC1CCCCC1)NC1CCNC1 + chlorine, ClCl → O=C(NC1CCCCC1)NC1(Cl)CCNC1 + hydrogen chloride, Cl: chlorination of a saturated carbon | -32.1 | -31.9 | 23.4
- O=C(NC1CCCCC1)NC1CCNC1 + water, O → NC1CCNC1 + O=C(O)NC1CCCCC1: hydrolysis of the C(=O)-N bond | 4.3 | 1.6 | -1.2
- O=C(NC1CCCCC1)NC1CCNC1 + chlorine, ClCl → O=C(NC1CCNC1)NC1CCCCC1Cl + hydrogen chloride, Cl: chlorination of a saturated carbon | -32.6 | -32.2 | 23.6
- O=C(NC1CCCCC1)NC1CCNC1 + water, O → aminocyclohexane, NC1CCCCC1 + O=C(O)NC1CCNC1: hydrolysis of the C(=O)-N bond | 3.6 | 1.1 | -0.8
- CC(C)(C)COC(=O)NCN + methane, C → ethane, CC + CC(C)COC(=O)NCN: exchange of groups with methane | 5.1 | 3.7 | -2.7
- CC(C)(C)COC(=O)NCN + chlorine, ClCl → CC(C)(C)COC(=O)NC(N)Cl + hydrogen chloride, Cl: chlorination of a saturated carbon | -32.3 | -30.9 | 22.7
- CC(C)(C)COC(=O)NCN + water, O → CC(C)(C)COC(=O)O + NCN: hydrolysis of the C(=O)-N bond | 8.8 | 7.8 | -5.7
- CC(C)(C)COC(=O)NCN + water, O → CC(C)(C)CO + NCNC(=O)O: hydrolysis of the C(=O)-O bond | 4.1 | 2.3 | -1.7
- CC(C)(C)COC(=O)NCN + chlorine, ClCl → CC(C)(CCl)COC(=O)NCN + hydrogen chloride, Cl: chlorination of a saturated carbon | -28.2 | -27.5 | 20.2
- CC(=O)ONCC#N + methane, C → hydrogen cyanide, C#N + CCNOC(C)=O: exchange of groups with methane | 5.8 | 5.1 | -3.7
- CC(=O)ONCC#N + water, O → CC(=O)ONCC(N)=O: addition of water to the C≡N bond | -21.4 | -10.2 | 7.5
- CC(=O)ONCC#N + chlorine, ClCl → CC(=O)ONC(Cl)C#N + hydrogen chloride, Cl: chlorination of a saturated carbon | -24.9 | -24.3 | 17.8
- CC(=O)ONCC#N + chlorine, ClCl → N#CCNOC(=O)CCl + hydrogen chloride, Cl: chlorination of a saturated carbon | -21.7 | -20.7 | 15.2
- NCC1CCC(=O)C(CO)C1 + hydrogen cyanide, C#N → N#CC1(O)CCC(CN)CC1CO: addition of hydrogen cyanide to the carbonyl group | -13.2 | -1.5 | 1.1
- NCC1CCC(=O)C(CO)C1 → C=C1CC(CN)CCC1=O + water, O: loss of water | 10.4 | -1.3 | 0.9
- NCC1CCC(=O)C(CO)C1 + hydroxylamine, NO → NCC1CCC(=NO)C(CO)C1 + water, O: oxime formation | -9.6 | -7.7 | 5.6
- NCC1CCC(=O)C(CO)C1 + methane, C → CC1CCC(=O)C(CO)C1 + methylamine, CN: exchange of groups with methane | 4.3 | 2.5 | -1.8
- NCC1CCC(=O)C(CO)C1 + chlorine, ClCl → NCC1CC(Cl)C(=O)C(CO)C1 + hydrogen chloride, Cl: chlorination of a saturated carbon | -27.5 | -26.9 | 19.7
- NCC1CCC(=O)C(CO)C1 + methanol, CO → COC1(O)CCC(CN)CC1CO: addition of methanol to the carbonyl group | -9.3 | 4.4 | -3.2
- NCC1CCC(=O)C(CO)C1 + methylamine, CN → CN=C1CCC(CN)CC1CO + water, O: imine formation with methylamine | -1.0 | 0.5 | -0.3
- NCC1CCC(=O)C(CO)C1 + methane, C → CC1CC(CN)CCC1=O + methanol, CO: exchange of groups with methane | 7.8 | 5.3 | -3.9
- CC(=O)OC(O)CC(=O)Cc1ccc(Cl)cc1 + methylamine, CN → CN=C(Cc1ccc(Cl)cc1)CC(O)OC(C)=O + water, O: imine formation with methylamine | 0.5 | 1.8 | -1.3
- CC(=O)OC(O)CC(=O)Cc1ccc(Cl)cc1 + hydrogen, [H][H] → CC(=O)OC(O)CC(O)Cc1ccc(Cl)cc1: hydrogenation of the C=O bond | -15.3 | -6.5 | 4.8
- CC(=O)OC(O)CC(=O)Cc1ccc(Cl)cc1 + hydroxylamine, NO → CC(=O)OC(O)CC(Cc1ccc(Cl)cc1)=NO + water, O: oxime formation | -11.3 | -9.2 | 6.8
- CC(=O)OC(O)CC(=O)Cc1ccc(Cl)cc1 + water, O → CC(=O)OC(O)CC(O)(O)Cc1ccc(Cl)cc1: hydration of the carbonyl group | -5.7 | 6.5 | -4.7
- CC(=O)OC(O)CC(=O)Cc1ccc(Cl)cc1 + methanol, CO → COC(O)(Cc1ccc(Cl)cc1)CC(O)OC(C)=O: addition of methanol to the carbonyl group | -11.4 | 2.1 | -1.5
- CC(=O)OC(O)CC(=O)Cc1ccc(Cl)cc1 + methane, C → ethane, CC + O=COC(O)CC(=O)Cc1ccc(Cl)cc1: exchange of groups with methane | 11.6 | 10.9 | -8.0
- CC(=O)OC(O)CC(=O)Cc1ccc(Cl)cc1 + chlorine, ClCl → CC(=O)OC(O)CC(=O)Cc1ccc(Cl)cc1Cl + hydrogen chloride, Cl: chlorination of the aromatic ring | -28.2 | -27.8 | 20.4
- CC(=O)OC(O)CC(=O)Cc1ccc(Cl)cc1 → CC(=O)OC(=O)CC(=O)Cc1ccc(Cl)cc1 + hydrogen, [H][H]: loss of hydrogen from the alcohol | 16.8 | 7.3 | -5.4
- COC(CCNC(C)=O)COC(C)=O + chlorine, ClCl → COC(CCNC(C)=O)COC(=O)CCl + hydrogen chloride, Cl: chlorination of a saturated carbon | -21.3 | -21.0 | 15.4
- COC(CCNC(C)=O)COC(C)=O + water, O → acetic acid, CC(=O)O + COC(CCN)COC(C)=O: hydrolysis of the C(=O)-N bond | 8.4 | 5.8 | -4.3
- COC(CCNC(C)=O)COC(C)=O + methane, C → methyl acetate, COC(C)=O + COC(C)CCNC(C)=O: exchange of groups with methane | 4.9 | 1.3 | -0.9
- COC(CCNC(C)=O)COC(C)=O + chlorine, ClCl → COC(CCNC(C)=O)C(Cl)OC(C)=O + hydrogen chloride, Cl: chlorination of a saturated carbon | -26.8 | -25.7 | 18.8
- COC(CCNC(C)=O)COC(C)=O + methane, C → CCC(COC(C)=O)OC + N-methylacetamide, CNC(C)=O: exchange of groups with methane | 6.4 | 2.4 | -1.7
- COC(CCNC(C)=O)COC(C)=O + water, O → acetic acid, CC(=O)O + COC(CO)CCNC(C)=O: hydrolysis of the C(=O)-O bond | 3.4 | 1.7 | -1.2
- COCC(C)c1cccc(NC(C)=O)n1 + chlorine, ClCl → COCC(C)c1cc(Cl)cc(NC(C)=O)n1 + hydrogen chloride, Cl: chlorination of the aromatic ring | -29.5 | -28.9 | 21.2
- COCC(C)c1cccc(NC(C)=O)n1 + methane, C → ethane, CC + COCCc1cccc(NC(C)=O)n1: exchange of groups with methane | 4.2 | 3.1 | -2.3
- COCC(C)c1cccc(NC(C)=O)n1 + chlorine, ClCl → CC(=O)Nc1cccc(C(C)COCCl)n1 + hydrogen chloride, Cl: chlorination of a saturated carbon | -32.9 | -31.8 | 23.3
- COCC(C)c1cccc(NC(C)=O)n1 + water, O → acetic acid, CC(=O)O + COCC(C)c1cccc(N)n1: hydrolysis of the C(=O)-N bond | 1.7 | 0.2 | -0.2
- COCC(C)c1cccc(NC(C)=O)n1 + chlorine, ClCl → COCC(C)c1ccc(Cl)c(NC(C)=O)n1 + hydrogen chloride, Cl: chlorination of the aromatic ring | -24.8 | -23.3 | 17.1
- COCC(C)c1cccc(NC(C)=O)n1 + chlorine, ClCl → COCC(C)(Cl)c1cccc(NC(C)=O)n1 + hydrogen chloride, Cl: chlorination of a saturated carbon | -29.4 | -28.2 | 20.7
- COCC(C)c1cccc(NC(C)=O)n1 + nitric acid, O[N+](=O)[O-] → COCC(C)c1ccc([N+](=O)[O-])c(NC(C)=O)n1 + water, O: nitration of the aromatic ring with nitric acid | -25.1 | -22.6 | 16.6
- COCC(C)c1cccc(NC(C)=O)n1 + nitric acid, O[N+](=O)[O-] → COCC(C)c1nc(NC(C)=O)ccc1[N+](=O)[O-] + water, O: nitration of the aromatic ring with nitric acid | -26.0 | -24.4 | 17.9
- C#Cc1ccc(F)nn1 + methane, C → acetylene, C#C + Cc1ccc(F)nn1: exchange of groups with methane | 3.4 | 2.8 | -2.1
- C#Cc1ccc(F)nn1 + nitric acid, O[N+](=O)[O-] → C#Cc1nnc(F)cc1[N+](=O)[O-] + water, O: nitration of the aromatic ring with nitric acid | -19.9 | -18.7 | 13.7
- C#Cc1ccc(F)nn1 + chlorine, ClCl → C#Cc1nnc(F)cc1Cl + hydrogen chloride, Cl: chlorination of the aromatic ring | -26.8 | -26.3 | 19.3
- C#Cc1ccc(F)nn1 + hydrogen, [H][H] → C=Cc1ccc(F)nn1: hydrogenation of the C#C bond to C=C | -44.6 | -35.8 | 26.2
- C#Cc1ccc(F)nn1 + chlorine, ClCl → C#Cc1cc(Cl)c(F)nn1 + hydrogen chloride, Cl: chlorination of the aromatic ring | -25.6 | -25.1 | 18.4
- C#Cc1ccc(F)nn1 + nitric acid, O[N+](=O)[O-] → C#Cc1cc([N+](=O)[O-])c(F)nn1 + water, O: nitration of the aromatic ring with nitric acid | -18.6 | -17.4 | 12.8